Reaction energies, computed (gas phase, 298.15 K, ±4 kJ/mol)

| reaction | heat of reaction (kJ/mol) | ΔG (kJ/mol) |
| --- | --- | --- |
| CCOC(C)c1ncc(C#Cc2ccn[nH]2)cc1COC + ClCl ⇌ CCOC(C)c1ncc(C#Cc2ccn[nH]2)c(Cl)c1COC + Cl | -110.3 | -105.2 |
| CCOC(C)c1ncc(C#Cc2ccn[nH]2)cc1COC + O[N+](=O)[O-] ⇌ CCOC(C)c1ncc(C#Cc2ccn[nH]2)c([N+](=O)[O-])c1COC + O | -93.5 | -86.3 |
| CCOC(CO)c1ncco1 + C ⇌ CC + COC(CO)c1ncco1 | 25.0 | 21.8 |
| CCOC(CO)c1ncco1 ⇌ CCOC(C=O)c1ncco1 + [H][H] | 93.3 | 54.4 |
| CCOC(F)(F)Sc1nc([N+](=O)[O-])c([N+](=O)[O-])nc1S(N)(=O)=O + ClCl ⇌ CC(Cl)OC(F)(F)Sc1nc([N+](=O)[O-])c([N+](=O)[O-])nc1S(N)(=O)=O + Cl | -115.4 | -111.5 |
| CCOC(F)(F)Sc1nc([N+](=O)[O-])c([N+](=O)[O-])nc1S(N)(=O)=O + 3 [H][H] ⇌ CCOC(F)(F)Sc1nc([N+](=O)[O-])c(N)nc1S(N)(=O)=O + 2 O | -547.7 | -535.0 |
| CCOC(N)(CO)Cc1nsc(O)n1 + ClCl ⇌ NC(CO)(Cc1nsc(O)n1)OCCCl + Cl | -117.1 | -114.7 |
| CCOC(N)(CO)Cc1nsc(O)n1 + C ⇌ CCOC(N)CO + CCc1nsc(O)n1 | 27.6 | 10.4 |
| CCOC(N)C1CCCC(Cl)CC1 + ClCl ⇌ CCOC(N)(Cl)C1CCCC(Cl)CC1 + Cl | -144.6 | -138.4 |
| CCOC(N)C1CCCC(Cl)CC1 ⇌ CCOC(N)C1CCC=CCC1 + Cl | 62.8 | 15.2 |
| CCOC(NC1CSCCC1SC)c1cnoc1 + ClCl ⇌ CCOC(NC1CSCCC1SC)c1conc1Cl + Cl | -99.9 | -97.0 |
| CCOC(NC1CSCCC1SC)c1cnoc1 + OO ⇌ CCOC(NC1CSCCC1S(C)=O)c1cnoc1 + O | -213.1 | -206.0 |